Calculated vibrations (gas phase, harmonic)

C=C[C@@H](CC(C)=O)N/C=C/C, C9H15NO:

Frequencies (harmonic, cm-1): 28, 56, 76, 108, 121, 128, 144, 162, 205, 240, 287, 315, 356, 426, 471, 480, 510, 556, 608, 693, 781, 810, 842, 850, 910, 939, 948, 982, 984, 997, 1030, 1048, 1065, 1091, 1147, 1159, 1191, 1205, 1254, 1290, 1316, 1323, 1341, 1379, 1393, 1409, 1421, 1446, 1461, 1474, 1486, 1488, 1492, 1515, 1692, 1725, 1768, 3025, 3028, 3043, 3054, 3076, 3082, 3107, 3114, 3138, 3151, 3152, 3164, 3164, 3241, 3556
Zero-point energy: 141.1 kcal/mol
Entropy at 298.15 K (vibrations below 60 cm^-1 counted as 60): 475.6 J/(mol K)
Rotational constants (GHz): 1.001, 0.881, 0.584

C=C[C@@H](CC(C)=O)N/C=C\C#CC, C11H15NO:

Frequencies (harmonic, cm-1): 21, 35, 42, 64, 76, 88, 120, 148, 152, 171, 220, 228, 267, 338, 349, 380, 434, 471, 487, 535, 569, 607, 641, 705, 748, 786, 811, 837, 861, 924, 944, 961, 983, 999, 1030, 1050, 1055, 1058, 1094, 1144, 1161, 1191, 1193, 1234, 1262, 1310, 1323, 1374, 1390, 1402, 1416, 1420, 1451, 1463, 1470, 1484, 1492, 1493, 1494, 1666, 1694, 1768, 2285, 3029, 3037, 3042, 3063, 3083, 3111, 3116, 3118, 3152, 3161, 3162, 3182, 3209, 3242, 3531
Zero-point energy: 147.4 kcal/mol
Entropy at 298.15 K (vibrations below 60 cm^-1 counted as 60): 522.9 J/(mol K)
Rotational constants (GHz): 1.139, 0.544, 0.431

C=C[C@@H](CC(C)=O)N/C=C\[C@H]1CO1, C10H15NO2:

Frequencies (harmonic, cm-1): 44, 51, 56, 71, 82, 92, 135, 147, 196, 228, 256, 304, 347, 379, 397, 408, 504, 521, 577, 607, 655, 661, 690, 750, 791, 835, 870, 904, 941, 947, 957, 965, 982, 1020, 1025, 1045, 1073, 1107, 1130, 1148, 1162, 1176, 1186, 1203, 1243, 1282, 1292, 1301, 1324, 1353, 1375, 1390, 1400, 1450, 1457, 1471, 1482, 1485, 1519, 1525, 1693, 1712, 1770, 3030, 3042, 3049, 3102, 3103, 3109, 3113, 3154, 3160, 3165, 3181, 3205, 3210, 3244, 3565
Zero-point energy: 148.1 kcal/mol
Entropy at 298.15 K (vibrations below 60 cm^-1 counted as 60): 504.3 J/(mol K)
Rotational constants (GHz): 1.016, 0.559, 0.456

C=C[C@@H](CC(C)=O)N/C=C/[SiH3], C8H15NOSi:

Frequencies (harmonic, cm-1): 33, 50, 60, 84, 97, 113, 127, 150, 162, 223, 253, 298, 317, 358, 414, 445, 469, 523, 645, 658, 662, 723, 750, 788, 814, 823, 854, 916, 944, 951, 955, 980, 987, 997, 1020, 1029, 1053, 1132, 1166, 1197, 1224, 1254, 1268, 1308, 1327, 1333, 1367, 1388, 1410, 1443, 1463, 1473, 1484, 1487, 1666, 1688, 1768, 2224, 2233, 2235, 3030, 3044, 3046, 3080, 3116, 3129, 3139, 3140, 3166, 3169, 3234, 3567
Zero-point energy: 133.1 kcal/mol
Entropy at 298.15 K (vibrations below 60 cm^-1 counted as 60): 499.9 J/(mol K)
Rotational constants (GHz): 1.683, 0.392, 0.345

C=C[C@@H](CC(C)=O)N/C=C\[SiH3], C8H15NOSi:

Frequencies (harmonic, cm-1): 30, 50, 55, 74, 91, 118, 129, 157, 159, 200, 263, 333, 351, 420, 441, 479, 523, 555, 605, 647, 656, 698, 751, 760, 774, 849, 856, 914, 943, 958, 962, 977, 980, 996, 1006, 1030, 1052, 1083, 1149, 1176, 1191, 1236, 1274, 1314, 1325, 1379, 1395, 1398, 1413, 1448, 1460, 1473, 1482, 1486, 1660, 1693, 1770, 2225, 2233, 2244, 3028, 3043, 3058, 3076, 3114, 3141, 3154, 3164, 3165, 3165, 3243, 3563
Zero-point energy: 133.3 kcal/mol
Entropy at 298.15 K (vibrations below 60 cm^-1 counted as 60): 496.7 J/(mol K)
Rotational constants (GHz): 1.019, 0.663, 0.462

C=C[C@@H](CC)N/C=C/C, C8H15N:

Frequencies (harmonic, cm-1): 55, 77, 87, 135, 161, 211, 217, 244, 281, 314, 356, 384, 418, 506, 555, 689, 705, 779, 791, 878, 936, 948, 961, 967, 1022, 1029, 1048, 1065, 1104, 1133, 1142, 1206, 1232, 1282, 1314, 1324, 1329, 1346, 1366, 1384, 1416, 1423, 1462, 1489, 1499, 1506, 1508, 1511, 1516, 1697, 1724, 2968, 3024, 3035, 3046, 3081, 3091, 3107, 3110, 3121, 3136, 3147, 3157, 3171, 3237, 3588
Zero-point energy: 135.5 kcal/mol
Entropy at 298.15 K (vibrations below 60 cm^-1 counted as 60): 431.6 J/(mol K)
Rotational constants (GHz): 2.385, 0.873, 0.728